# Conformers (computed, gas phase, atoms numbered as in the SMILES, hydrogens last, machine-learned potential, ±0.4 kJ/mol)

## CCc1cccc(C(=O)CC(=O)O)c1

conformer  shape                                                                                                                              ΔE (kJ/mol)
1          C1-C2-C3-C4 -87°; C6-C7-C8-O9 179°; C7-C8-C10-C11 -180°; C8-C10-C11-O12 180°; C10-C11-O13-H25 0°; hydrogen bond O13-H···O9 1.70 Å  0.00
2          C1-C2-C3-C4 89°; C6-C7-C8-O9 0°; C7-C8-C10-C11 -179°; C8-C10-C11-O12 179°; C10-C11-O13-H25 0°; hydrogen bond O13-H···O9 1.70 Å     0.44
3          C1-C2-C3-C4 101°; C6-C7-C8-O9 7°; C7-C8-C10-C11 62°; C8-C10-C11-O12 -123°; C10-C11-O13-H25 -179°                                   2.35
4          C1-C2-C3-C4 90°; C6-C7-C8-O9 178°; C7-C8-C10-C11 -178°; C8-C10-C11-O12 -99°; C10-C11-O13-H25 -176°                                 4.05

## CC(=O)O/C=C/C=C/C(=O)O

conformer  shape                                                                                           ΔE (kJ/mol)
1          C1-C2-O4-C5 -180°; C2-O4-C5-C6 -179°; C5-C6-C7-C8 -180°; C7-C8-C9-O10 1°; C8-C9-O11-H19 -180°   0.00
2          C1-C2-O4-C5 180°; C2-O4-C5-C6 -180°; C5-C6-C7-C8 -180°; C7-C8-C9-O10 -180°; C8-C9-O11-H19 180°  1.36

## CC(=O)O/C=C/C=C\C(=O)O

conformer  shape                                                                                          ΔE (kJ/mol)
1          C1-C2-O4-C5 180°; C2-O4-C5-C6 -180°; C5-C6-C7-C8 180°; C7-C8-C9-O10 0°; C8-C9-O11-H19 -180°    0.00
2          C1-C2-O4-C5 -180°; C2-O4-C5-C6 180°; C5-C6-C7-C8 -180°; C7-C8-C9-O10 179°; C8-C9-O11-H19 180°  6.24
3          C1-C2-O4-C5 -175°; C2-O4-C5-C6 31°; C5-C6-C7-C8 -178°; C7-C8-C9-O10 3°; C8-C9-O11-H19 180°     17.92
4          C1-C2-O4-C5 -180°; C2-O4-C5-C6 5°; C5-C6-C7-C8 -179°; C7-C8-C9-O10 180°; C8-C9-O11-H19 -180°   21.21

## CC(=O)O/C=C\C=C/C(=O)O

conformer  shape                                                                                           ΔE (kJ/mol)
1          C1-C2-O4-C5 180°; C2-O4-C5-C6 180°; C5-C6-C7-C8 180°; C7-C8-C9-O10 0°; C8-C9-O11-H19 180°       0.00
2          C1-C2-O4-C5 -180°; C2-O4-C5-C6 -179°; C5-C6-C7-C8 -180°; C7-C8-C9-O10 180°; C8-C9-O11-H19 180°  5.97

## C#Cn1nc(OC(=O)c2nc(Oc3ncc(OC)s3)n[nH]2)nc1N

conformer  shape                                                                                            ΔE (kJ/mol)
1          N4-C5-O6-C7 -104°; C5-O6-C7-O8 4°; O6-C7-C9-N10 1°; N10-C11-O12-C13 -3°; C11-O12-C13-N14 -179°   0.00
2          N4-C5-O6-C7 103°; C5-O6-C7-O8 -4°; O6-C7-C9-N10 -2°; N10-C11-O12-C13 61°; C11-O12-C13-N14 26°    0.32
3          N4-C5-O6-C7 -101°; C5-O6-C7-O8 3°; O6-C7-C9-N10 1°; N10-C11-O12-C13 60°; C11-O12-C13-N14 27°     0.46
4          N4-C5-O6-C7 -48°; C5-O6-C7-O8 150°; O6-C7-C9-N10 -15°; N10-C11-O12-C13 45°; C11-O12-C13-N14 36°  3.68
5          N4-C5-O6-C7 104°; C5-O6-C7-O8 -5°; O6-C7-C9-N10 -2°; N10-C11-O12-C13 11°; C11-O12-C13-N14 -144°  4.00

## CC(C)CCOC=O

conformer  shape                                                                   ΔE (kJ/mol)
1          C1-C2-C4-C5 178°; C2-C4-C5-O6 -59°; C4-C5-O6-C7 180°; C5-O6-C7-O8 0°    0.00
2          C1-C2-C4-C5 60°; C2-C4-C5-O6 56°; C4-C5-O6-C7 83°; C5-O6-C7-O8 1°       0.75
3          C1-C2-C4-C5 -63°; C2-C4-C5-O6 -176°; C4-C5-O6-C7 179°; C5-O6-C7-O8 0°   1.54
4          C1-C2-C4-C5 64°; C2-C4-C5-O6 173°; C4-C5-O6-C7 84°; C5-O6-C7-O8 1°      1.56
5          C1-C2-C4-C5 -176°; C2-C4-C5-O6 177°; C4-C5-O6-C7 -84°; C5-O6-C7-O8 -1°  1.61